# Calculated electron affinities of radicals (isolated molecules, 298.15 K, from a machine-learned potential, ±1.9 kJ/mol)

{"radical": "CN(C)CSCC[NH]", "anion": "CN(C)CSCC[NH-]", "electron_affinity_kj_per_mol": 103}
{"radical": "CN(C)CS[CH]C=O", "anion": "CN(C)CS[CH-]C=O", "electron_affinity_kj_per_mol": 180}